Conformers of O/C=C\C=C/[SiH3], calculated (isolated molecules, atoms numbered as in the SMILES, hydrogens last, ±0.4 kJ/mol)

| conformer | shape | relative energy (kJ/mol) |
| --- | --- | --- |
| 1 | H7-O1-C2-C3 0°; C2-C3-C4-C5 -179° | 0.0 |
| 2 | H7-O1-C2-C3 -180°; C2-C3-C4-C5 179° | 1.4 |
| 3 | H7-O1-C2-C3 7°; C2-C3-C4-C5 48° | 3.7 |
| 4 | H7-O1-C2-C3 180°; C2-C3-C4-C5 41° | 11.9 |